Calculated bond strengths (gas phase, 298.15 K, from a machine-learned potential, ±2 kJ/mol):

**CC=COP(=O)(OC)OC**

bond	radicals formed	bond dissociation enthalpy (kJ/mol)
O-P	CC=C[O] + CO[P](=O)OC	361.9
C-H	[CH2]C=COP(=O)(OC)OC + [H]	363.9
C-O	CC=COP([O])(=O)OC + [CH3]	379.1
C-H	[CH2]OP(=O)(OC)OC=CC + [H]	418.4
C-O	[CH]=CC + COP([O])(=O)OC	435.3
C-C	[CH3] + [CH]=COP(=O)(OC)OC	439.2
C-H	C[C]=COP(=O)(OC)OC + [H]	466.6
C-H	CC=[C]OP(=O)(OC)OC + [H]	471.1
O-P	CC=CO[P](=O)OC + C[O]	472.7

**CC=COS(C)(=O)=O**

bond	radicals formed	bond dissociation enthalpy (kJ/mol)
O-S	CC=C[O] + C[S](=O)=O	227.4
C-S	CC=CO[S](=O)=O + [CH3]	328.4
C-H	[CH2]C=COS(C)(=O)=O + [H]	367.7
C-O	[CH]=CC + CS([O])(=O)=O	416.3
C-H	[CH2]S(=O)(=O)OC=CC + [H]	438.7
C-C	[CH3] + [CH]=COS(C)(=O)=O	442.1
C-H	C[C]=COS(C)(=O)=O + [H]	465.0
C-H	CC=[C]OS(C)(=O)=O + [H]	473.6

**CC=CS**

bond	radicals formed	bond dissociation enthalpy (kJ/mol)
S-H	CC=C[S] + [H]	330.0
C-H	[CH2]C=CS + [H]	353.0
C-S	[CH]=CC + [SH]	361.2
C-C	[CH3] + [CH]=CS	423.8
C-H	CC=[C]S + [H]	437.1
C-H	C[C]=CS + [H]	450.8

**CC=Cc1ccc(C(F)(F)F)cc1**

bond	radicals formed	bond dissociation enthalpy (kJ/mol)
C-H	[CH2]C=Cc1ccc(C(F)(F)F)cc1 + [H]	347.2
C-C	[CH3] + [CH]=Cc1ccc(C(F)(F)F)cc1	426.2
C-H	CC=[C]c1ccc(C(F)(F)F)cc1 + [H]	435.0
C-H	C[C]=Cc1ccc(C(F)(F)F)cc1 + [H]	450.7
C-C	CC=Cc1cc[c]cc1 + F[C](F)F	465.2
C-H	CC=Cc1[c]cc(C(F)(F)F)cc1 + [H]	474.7
C-H	CC=Cc1c[c]c(C(F)(F)F)cc1 + [H]	476.4
C-C	[CH]=CC + FC(F)(F)c1cc[c]cc1	490.4
C-F	CC=Cc1ccc([C](F)F)cc1 + [F]	493.0

**CC=Cc1ccc([N+](=O)[O-])cc1**

bond	radicals formed	bond dissociation enthalpy (kJ/mol)
C-N	CC=Cc1cc[c]cc1 + O=[N+][O-]	311.9
C-H	[CH2]C=Cc1ccc([N+](=O)[O-])cc1 + [H]	345.7
C-C	[CH3] + [CH]=Cc1ccc([N+](=O)[O-])cc1	427.0
C-H	CC=[C]c1ccc([N+](=O)[O-])cc1 + [H]	430.9
C-H	C[C]=Cc1ccc([N+](=O)[O-])cc1 + [H]	450.7
C-H	CC=Cc1[c]cc([N+](=O)[O-])cc1 + [H]	475.4
C-H	CC=Cc1c[c]c([N+](=O)[O-])cc1 + [H]	482.7
C-C	[CH]=CC + O=[N+]([O-])c1cc[c]cc1	492.7

**CCC=CC(=O)OC**

bond	radicals formed	bond dissociation enthalpy (kJ/mol)
C-C	[CH3] + [CH2]C=CC(=O)OC	307.9
C-H	C[CH]C=CC(=O)OC + [H]	343.9
C-O	CCC=CC([O])=O + [CH3]	365.6
C-H	[CH2]OC(=O)C=CCC + [H]	413.8
C-O	CCC=C[C]=O + C[O]	416.4
C-H	[CH2]CC=CC(=O)OC + [H]	427.0
C-C	[CH2]C + [CH]=CC(=O)OC	430.1
C-C	[CH]=CCC + CO[C]=O	448.0
C-H	CC[C]=CC(=O)OC + [H]	455.4
C-H	CCC=[C]C(=O)OC + [H]	470.7